## Electron affinities of radicals, calculated (isolated molecules, 298.15 K, ±0.5 kcal/mol)

| radical | anion | electron affinity (kcal/mol) |
| --- | --- | --- |
| FC([S])Cc1ccncc1 | FC([S-])Cc1ccncc1 | 64.2 |
| FCC(F)C[S] | FCC(F)C[S-] | 59.1 |